Proton affinities (calculated, isolated molecules, 298.15 K, from a machine-learned potential, ±2 kJ/mol)

**OCCc1ccc(C2CCC2)cc1**

{"ion_formed": "[OH2+]CCc1ccc(C2CCC2)cc1", "atom": "O", "proton_affinity_kj_per_mol": 823}

**COC(=O)C(O)c1ccccc1**

{"ion_formed": "COC(=[OH+])C(O)c1ccccc1", "atom": "O", "proton_affinity_kj_per_mol": 854}
{"ion_formed": "COC(=O)C([OH2+])c1ccccc1", "atom": "O", "proton_affinity_kj_per_mol": 826}
{"ion_formed": "C[OH+]C(=O)C(O)c1ccccc1", "atom": "O", "proton_affinity_kj_per_mol": 774}

**NCc1ccccc1Cl**

{"ion_formed": "[NH3+]Cc1ccccc1Cl", "atom": "N", "proton_affinity_kj_per_mol": 927}